Computed positions (Å) and forces (kJ/mol/Å, ±0.9), distorted molecules. Atoms in the order of the SMILES, hydrogens last

# C[C@@H](O)[C@@H](O)[C@H]1CO1

Energy above the relaxed shape: 137.4 kJ/mol

atom x y z Fx Fy Fz
C1 0.889 -1.904 -0.190 -122.2 281.8 189.1
C2 1.267 -0.372 0.156 -248.0 -269.0 -252.5
O3 1.512 0.282 -1.055 473.9 42.1 185.4
C4 0.129 0.349 0.846 260.2 120.2 154.8
O5 0.563 1.740 0.916 -192.5 -69.7 152.7
C6 -1.182 0.086 0.239 15.3 687.3 -283.7
C7 -2.086 1.310 -0.087 292.0 -214.0 -163.2
O8 -1.217 0.582 -1.208 -168.2 -31.9 292.2
H9 0.639 -2.332 0.776 -26.1 -50.2 -4.1
H10 1.727 -2.371 -0.566 163.0 -97.2 -94.5
H11 0.043 -1.930 -0.877 14.2 -10.7 6.5
H12 2.156 -0.410 0.706 116.1 43.6 86.5
H13 0.792 0.338 -1.582 -365.4 8.0 -208.2
H14 0.178 0.079 1.909 -55.5 -29.3 -18.8
H15 1.064 1.989 0.169 66.5 -17.2 -147.4
H16 -1.621 -0.790 0.408 -168.6 -331.8 45.8
H17 -3.134 1.125 -0.210 -27.7 -0.5 -10.1
H18 -1.698 2.334 -0.075 -26.9 -61.5 69.6

Bond to hydrogen, length, relaxed length, force on H away from its neighbour:
C1–H9 1.086 1.091 22.2
C1–H10 1.030 1.087 211.1
C1–H11 1.090 1.089 -14.9
C2–H12 1.046 1.090 142.6
O3–H13 0.894 0.965 417.5
C4–H14 1.098 1.093 -13.5
O5–H15 0.933 0.965 149.1
C6–H16 0.994 1.084 374.5
C7–H17 1.071 1.080 28.3
C7–H18 1.095 1.080 -66.3

# O/N=C\C1CCC1

Energy above the relaxed shape: 790.1 kJ/mol

atom x y z Fx Fy Fz
O1 0.211 2.345 -1.251 57.9 151.8 -82.0
N2 1.416 1.502 -1.239 46.6 1368.2 -1136.3
C3 1.397 0.669 -0.500 -136.8 -1216.7 948.8
C4 0.231 0.287 0.376 223.9 -1143.9 -952.6
C5 -1.275 -0.183 -0.323 1069.2 -519.4 -367.9
C6 -1.202 -1.130 0.682 -174.4 -383.8 909.2
C7 0.463 -1.038 1.181 -1156.8 495.5 -1906.5
H8 0.422 3.212 -1.785 1.5 -286.8 140.3
H9 2.262 0.007 -0.565 1.6 -9.5 38.7
H10 0.152 0.949 0.907 -250.0 1220.2 980.2
H11 -1.859 0.515 -0.491 -572.4 600.0 -94.1
H12 -0.982 -0.766 -1.353 -62.6 177.1 187.2
H13 -1.629 -2.173 0.748 40.6 87.1 -110.2
H14 -1.798 -0.699 1.608 110.8 -54.1 -121.8
H15 0.797 -1.698 0.522 205.5 -277.6 -253.0
H16 0.740 -1.167 1.947 595.4 -208.1 1819.7

Bond to hydrogen, length, relaxed length, force on H away from its neighbour:
O1–H8 1.040 0.958 -310.9
C3–H9 1.091 1.084 4.7
C4–H10 0.852 1.090 1581.6
C5–H11 0.925 1.086 830.8
C5–H12 1.219 1.090 -257.9
C6–H13 1.129 1.087 -102.3
C6–H14 1.183 1.089 -170.9
C7–H15 0.991 1.091 422.5
C7–H16 0.825 1.087 1922.7

# CCCC(=O)C(C)=O

Energy above the relaxed shape: 65.7 kJ/mol

atom x y z Fx Fy Fz
C1 2.500 -1.105 -1.329 -75.6 -243.3 -33.1
C2 1.219 -1.231 -0.505 -14.5 -164.6 -146.8
C3 0.607 0.099 -0.300 -358.2 -102.1 -5.0
C4 -0.768 0.041 0.434 241.4 -195.1 27.5
O5 -1.204 -1.012 0.892 -10.3 130.6 -51.2
C6 -1.446 1.342 0.658 -122.0 234.8 -5.6
C7 -2.716 1.285 1.435 74.8 154.7 262.5
O8 -1.042 2.419 0.218 36.4 -147.5 14.8
H9 3.222 -0.512 -0.880 124.7 121.3 92.7
H10 2.317 -0.736 -2.321 -22.3 25.5 -42.4
H11 2.941 -2.121 -1.442 -16.9 64.1 -1.3
H12 1.407 -1.727 0.429 26.1 -6.5 56.9
H13 0.543 -1.994 -1.050 62.9 145.6 73.0
H14 0.270 0.534 -1.215 32.4 48.6 -102.6
H15 1.205 0.798 0.173 128.7 131.4 93.2
H16 -3.366 0.632 0.934 -115.1 -87.0 -43.9
H17 -3.148 2.342 1.576 65.3 -170.3 -33.9
H18 -2.470 0.834 2.471 -57.7 59.9 -154.6

Bond to hydrogen, length, relaxed length, force on H away from its neighbour:
C1–H9 1.037 1.090 196.4
C1–H10 1.074 1.090 51.7
C1–H11 1.113 1.089 -65.1
C2–H12 1.074 1.090 57.0
C2–H13 1.156 1.090 -167.3
C3–H14 1.068 1.093 97.5
C3–H15 1.034 1.093 205.8
C7–H16 1.049 1.090 146.5
C7–H17 1.151 1.084 -185.1
C7–H18 1.156 1.089 -174.1